**Geometry and vibrations (computed, gas phase, Å, at the energy minimum)**

C=C(/C=C\S)[C@H]1CO1, C6H8OS

Vibrational wavenumbers, cm⁻¹: 54, 78, 153, 179, 222, 241, 320, 399, 490, 596, 657, 702, 732, 777, 786, 882, 921, 929, 953, 979, 1003, 1049, 1106, 1159, 1182, 1215, 1282, 1312, 1377, 1433, 1459, 1525, 1620, 1674, 2723, 3114, 3135, 3156, 3161, 3202, 3214, 3258
Zero-point energy: 77.8 kcal/mol
Entropy at 298.15 K (vibrations below 60 cm^-1 counted as 60): 387.0 J/(mol K)
Rotational constants (GHz): 2.629, 1.322, 0.921

16
C6H8OS
C 1.8264 0.5569 -0.8681
O 1.0438 1.4113 -1.7057
C -0.6335 -0.7517 1.8157
C 0.4671 0.9517 -0.4885
H 2.6737 1.0312 -0.3906
H -2.1117 -1.1952 0.4560
H 1.9804 -0.4411 -1.2580
H -0.8997 0.3096 -2.6786
C -1.2620 -0.1943 -1.7958
H -1.1613 -1.3136 2.5717
C -1.1750 -0.6675 0.5890
S 0.8957 -0.0752 2.3585
H 0.7711 -0.4861 3.6225
H 0.3642 1.7240 0.2664
C -0.6782 0.0093 -0.6057
H -2.1011 -0.8694 -1.8888

C#C[C@H](C)Sc1scc(C)c1S, C9H10S3

Vibrational wavenumbers, cm⁻¹: 35, 55, 61, 124, 140, 148, 184, 212, 222, 248, 271, 285, 316, 328, 375, 402, 447, 497, 518, 522, 553, 651, 656, 662, 699, 767, 792, 870, 878, 927, 989, 1022, 1025, 1063, 1093, 1106, 1108, 1192, 1235, 1336, 1389, 1410, 1420, 1433, 1489, 1494, 1498, 1500, 1578, 2173, 2664, 3035, 3044, 3064, 3098, 3125, 3132, 3138, 3236, 3462
Zero-point energy: 100.6 kcal/mol
Entropy at 298.15 K (vibrations below 60 cm^-1 counted as 60): 493.0 J/(mol K)
Rotational constants (GHz): 1.117, 0.419, 0.345

22
C9H10S3
S 1.8018 -1.5510 0.6085
H 4.1563 0.4394 0.8044
C 2.1980 1.1757 0.3472
H 2.0490 3.3574 0.2515
C -1.4766 -1.1442 -1.3160
C 1.5910 2.3978 0.4286
H 4.1358 1.8912 -0.2019
H -5.5479 -2.0468 0.4226
H 3.7208 0.3204 -0.8948
H -1.3434 -2.1880 -1.0391
C -3.5612 -1.0355 0.0128
S -1.3897 -0.3639 1.3761
C 1.2797 0.1196 0.6444
H 0.6138 -2.0423 0.9921
H -0.4984 -0.6833 -1.4420
S -0.0542 2.2948 0.8753
H -2.4242 0.6294 -0.5311
H -2.0128 -1.0985 -2.2634
C 0.0120 0.5711 0.9409
C -2.2692 -0.4109 -0.2427
C 3.6329 0.9472 -0.0064
C -4.6135 -1.5796 0.2331

O=C1O[C@H](Cc2ccccc2)C[C@H]1O, C11H12O3

Vibrational wavenumbers, cm⁻¹: 51, 59, 70, 126, 131, 226, 245, 279, 359, 372, 411, 417, 441, 501, 531, 575, 620, 629, 710, 718, 742, 766, 814, 850, 865, 876, 922, 937, 992, 996, 1009, 1018, 1036, 1050, 1068, 1074, 1108, 1143, 1174, 1186, 1201, 1212, 1222, 1236, 1282, 1299, 1332, 1340, 1364, 1374, 1395, 1410, 1428, 1482, 1489, 1498, 1534, 1631, 1654, 1842, 3028, 3047, 3078, 3096, 3098, 3140, 3168, 3182, 3190, 3199, 3210, 3787
Zero-point energy: 133.7 kcal/mol
Entropy at 298.15 K (vibrations below 60 cm^-1 counted as 60): 451.4 J/(mol K)
Rotational constants (GHz): 1.080, 0.558, 0.525

26
C11H12O3
C -0.9479 0.5596 1.7284
C 1.7200 0.6354 -0.1703
H -0.9867 -0.0545 -1.1015
O -1.4108 2.7774 -0.8738
C 2.2594 0.3508 -1.4198
H 1.5856 -2.9653 -1.5529
C -1.7836 0.4087 -0.5107
H 0.3439 -0.9438 2.4988
O -2.9972 0.4287 -1.2187
C 1.1141 -0.3685 0.5879
C -1.3312 1.8169 -0.1621
C 1.0821 -1.6665 0.0776
C 2.2057 -0.9437 -1.9262
C -1.9154 -0.2445 0.8506
H 1.0489 0.6682 2.4624
H 2.7188 1.1401 -1.9975
C 0.4463 -0.0410 1.8938
H -1.3668 0.7511 2.7142
H 1.7573 1.6451 0.2165
C 1.6213 -1.9547 -1.1714
H 2.6226 -1.1640 -2.8984
H -1.6820 -1.3060 0.8467
H -2.9398 -0.1070 1.1932
O -0.8406 1.8559 1.0910
H -2.9542 1.1795 -1.8206
H 0.6302 -2.4577 0.6627

C[Si](C)(C)[SiH2]OCCF, C5H15FOSi2

Vibrational wavenumbers, cm⁻¹: 44, 50, 57, 81, 124, 149, 155, 158, 170, 187, 200, 202, 210, 289, 316, 414, 491, 494, 633, 688, 704, 707, 728, 749, 760, 788, 843, 866, 868, 888, 905, 955, 961, 1093, 1139, 1176, 1277, 1282, 1284, 1292, 1317, 1407, 1441, 1458, 1463, 1464, 1470, 1473, 1482, 1503, 1505, 2174, 2238, 3006, 3023, 3024, 3026, 3054, 3067, 3102, 3104, 3107, 3112, 3122, 3124, 3127
Zero-point energy: 121.2 kcal/mol
Entropy at 298.15 K (vibrations below 60 cm^-1 counted as 60): 500.8 J/(mol K)
Rotational constants (GHz): 1.537, 0.751, 0.624

24
C5H15FOSi2
C 1.7910 -1.8556 -1.8118
C -1.7686 1.8410 1.6872
C -1.3895 -1.1891 1.4003
H 1.8491 0.2348 -1.4139
H 1.6695 -0.1524 1.1774
H -1.3927 2.8318 1.4288
F 1.3789 -2.1312 -0.5134
H -2.8059 1.7786 1.3561
H -1.7607 1.7557 2.7757
Si -0.7152 0.4887 0.9239
Si -0.8254 0.7910 -1.3965
H 2.8699 -2.0055 -1.8578
O 0.0356 -0.3072 -2.2849
H -0.3552 2.1626 -1.7344
C 1.0449 0.6619 1.5445
H 1.2845 -2.5549 -2.4745
H -2.4268 -1.3048 1.0840
H -0.8021 -1.9857 0.9440
H -2.2121 0.6571 -1.8893
H 1.8993 -0.1973 -3.1285
H 1.0608 0.6309 2.6358
C 1.4341 -0.4407 -2.1696
H 1.4897 1.6082 1.2331
H -1.3531 -1.3178 2.4838

C1CCC(NC[C@H]2CCOC2)CC1, C11H21NO

Vibrational wavenumbers, cm⁻¹: 27, 42, 49, 77, 113, 151, 194, 215, 229, 275, 338, 379, 429, 445, 465, 484, 559, 631, 680, 788, 803, 810, 837, 864, 897, 906, 912, 926, 943, 959, 970, 996, 1002, 1054, 1062, 1078, 1093, 1105, 1120, 1134, 1155, 1166, 1175, 1183, 1196, 1220, 1240, 1254, 1273, 1287, 1292, 1295, 1306, 1318, 1340, 1345, 1366, 1370, 1374, 1386, 1388, 1391, 1406, 1414, 1429, 1486, 1491, 1492, 1494, 1498, 1507, 1511, 1519, 1529, 1540, 2904, 2932, 2993, 3015, 3017, 3019, 3021, 3024, 3025, 3028, 3049, 3058, 3063, 3076, 3077, 3081, 3085, 3088, 3090, 3131, 3492
Zero-point energy: 197.2 kcal/mol
Entropy at 298.15 K (vibrations below 60 cm^-1 counted as 60): 477.7 J/(mol K)
Rotational constants (GHz): 2.442, 0.280, 0.273

34
C11H21NO
H -2.7795 2.9628 -1.1994
C 2.2617 -2.5291 1.8023
H -2.1796 2.1703 -3.4646
H -1.3679 1.6590 0.5609
H 1.9319 0.1073 2.4228
C -3.1624 1.9979 -1.5446
H -3.8453 1.4367 0.4282
C -2.2475 1.4605 -2.6391
H -2.6768 0.5403 -3.0462
O 3.4790 -2.2707 2.4941
H 4.7275 -0.8481 1.6767
H -0.3935 2.0957 -1.7394
H 2.9271 0.6459 1.0679
H -4.1643 2.1743 -1.9386
H 1.0722 -0.1239 -1.1994
H 4.1015 -0.4816 3.2926
H 0.1971 -2.0765 0.0135
H 1.4358 -2.5911 2.5206
H 2.6441 -1.5143 -0.0465
N 0.4488 -0.0038 -0.4088
C -3.2170 1.0325 -0.3663
C 3.8450 -0.8982 2.3196
H 2.3497 -3.4877 1.2925
C 2.6518 -0.2170 1.6684
C -0.8562 1.1680 -2.0888
H -3.6819 0.0968 -0.6915
H -1.3337 -0.7552 -1.2765
H 0.0157 -0.9780 1.3789
C -1.8200 0.7414 0.1736
C -0.9041 0.1968 -0.9173
H -1.8830 0.0375 1.0047
H -0.2140 0.7632 -2.8758
C 2.0438 -1.3562 0.8560
C 0.5939 -1.1552 0.4696

C1CC([C@H]2[C@H]3CCC[C@H]32)C1, C10H16

Vibrational wavenumbers, cm⁻¹: 33, 99, 100, 147, 210, 249, 362, 434, 485, 620, 690, 696, 763, 777, 784, 794, 852, 889, 889, 911, 935, 952, 955, 996, 1003, 1010, 1024, 1063, 1078, 1110, 1115, 1120, 1153, 1191, 1202, 1232, 1243, 1254, 1255, 1257, 1269, 1276, 1284, 1311, 1320, 1326, 1343, 1369, 1398, 1473, 1482, 1491, 1500, 1500, 1518, 1527, 3042, 3043, 3050, 3053, 3065, 3070, 3075, 3082, 3094, 3110, 3112, 3114, 3121, 3131, 3171, 3182
Zero-point energy: 149.9 kcal/mol
Entropy at 298.15 K (vibrations below 60 cm^-1 counted as 60): 396.9 J/(mol K)
Rotational constants (GHz): 2.592, 0.879, 0.850

26
C10H16
H -2.2824 -2.3819 0.6080
C -1.5928 -0.3943 0.9460
H 3.4414 0.3126 -0.3509
C -1.4022 -1.7834 0.3716
C -1.2583 -1.6169 -1.1574
H 1.7255 0.7638 2.1507
H -0.5412 -2.2984 0.8011
H -1.8521 -2.3583 -1.6900
C 1.6601 1.5821 -0.3661
C -0.5547 0.6645 0.6707
C 0.8374 0.3953 0.1922
H 3.6158 1.6663 0.7795
H -2.5082 1.3811 -0.1100
H -0.5880 1.4854 1.3804
C -1.7890 0.5788 -0.1916
C 2.9059 0.9819 0.3209
H 0.8735 -0.4264 -0.5205
H 1.3561 2.5127 0.1150
C -1.7233 -0.1840 -1.4994
H -0.2268 -1.7718 -1.4662
H -2.7204 -0.2036 -1.9404
H -1.0619 0.2892 -2.2271
H 2.2197 -0.8219 1.5245
C 1.9527 0.1961 1.2474
H -2.1680 -0.2980 1.8557
H 1.6812 1.7291 -1.4442